Computed weakest bonds (isolated molecules, 298.15 K, machine-learned potential, ±2 kJ/mol)

| molecule | weakest bond | bond dissociation enthalpy (kJ/mol) |
| --- | --- | --- |
| COOC(=O)Cc1ccc(Cl)cc1 | O-O | 155 |
| O=[N+]([O-])OCCOC(F)(F)F | N-O | 170 |
| O=[N+]([O-])NC1CC(Cc2ccccc2)CO1 | N-N | 210 |
| CC(=O)OOC(=O)CC=O | O-O | 152 |
| O=[N+]([O-])Oc1ccc(-c2ccccc2)cc1 | N-O | 66 |
| CN(CCc1ccccc1)[N+](=O)[O-] | N-N | 203 |
| OOCC=Cc1cccs1 | O-O | 186 |
| CCCC=CN[N+](=O)[O-] | N-N | 140 |
| OOCC=COC(F)(F)F | O-O | 189 |
| OOc1cccc(CC2CC2)c1 | O-O | 93 |
| CC(=O)OOC(=O)COc1ccccc1 | O-O | 149 |